## Acidities, computed (isolated molecules, 298.15 K, ±2 kJ/mol)

### N#CC=COP(=O)(O)O

ion formed: atom, deprotonation enthalpy (kJ/mol)
N#CC=COP(=O)([O-])O: O, 1296.5

### NCC=COP(=O)(O)O

NCC=COP(=O)([O-])O: O, 1375.0

### O=CC=COP(=O)(O)O

O=CC=COP(=O)([O-])O: O, 1301.0